Bond dissociation enthalpy by substituent (computed, isolated molecules, 298.15 K, machine-learned potential, ±0.5 kcal/mol)

{"substituent": "methylsulfonyl", "molecule": "CC(C)(CS(C)(=O)=O)C(=O)O", "product": "[CH3] + C[C](CS(C)(=O)=O)C(=O)O", "bond_dissociation_enthalpy_kcal_per_mol": 77.5}
{"substituent": "methylthio", "molecule": "CSCC(C)(C)C(=O)O", "product": "CSC[C](C)C(=O)O + [CH3]", "bond_dissociation_enthalpy_kcal_per_mol": 78.5}
{"substituent": "carbamoyl", "molecule": "CC(C)(CC(N)=O)C(=O)O", "product": "[CH3] + C[C](CC(N)=O)C(=O)O", "bond_dissociation_enthalpy_kcal_per_mol": 78.7}
{"substituent": "dimethylamino", "molecule": "CN(C)CC(C)(C)C(=O)O", "product": "C[C](CN(C)C)C(=O)O + [CH3]", "bond_dissociation_enthalpy_kcal_per_mol": 79.3}
{"substituent": "bromo", "molecule": "CC(C)(CBr)C(=O)O", "product": "[CH3] + C[C](CBr)C(=O)O", "bond_dissociation_enthalpy_kcal_per_mol": 79.4}
{"substituent": "hydroxymethyl", "molecule": "CC(C)(CCO)C(=O)O", "product": "[CH3] + C[C](CCO)C(=O)O", "bond_dissociation_enthalpy_kcal_per_mol": 79.5}
{"substituent": "H", "molecule": "CC(C)(C)C(=O)O", "product": "[CH3] + C[C](C)C(=O)O", "bond_dissociation_enthalpy_kcal_per_mol": 79.8}
{"substituent": "ethyl", "molecule": "CCCC(C)(C)C(=O)O", "product": "CCC[C](C)C(=O)O + [CH3]", "bond_dissociation_enthalpy_kcal_per_mol": 79.9}
{"substituent": "benzyl", "molecule": "CC(C)(CCc1ccccc1)C(=O)O", "product": "[CH3] + C[C](CCc1ccccc1)C(=O)O", "bond_dissociation_enthalpy_kcal_per_mol": 80.0}
{"substituent": "vinyl", "molecule": "C=CCC(C)(C)C(=O)O", "product": "C=CC[C](C)C(=O)O + [CH3]", "bond_dissociation_enthalpy_kcal_per_mol": 80.1}
{"substituent": "cyclopropyl", "molecule": "CC(C)(CC1CC1)C(=O)O", "product": "[CH3] + C[C](CC1CC1)C(=O)O", "bond_dissociation_enthalpy_kcal_per_mol": 80.4}
{"substituent": "chloro", "molecule": "CC(C)(CCl)C(=O)O", "product": "[CH3] + C[C](CCl)C(=O)O", "bond_dissociation_enthalpy_kcal_per_mol": 80.7}
{"substituent": "formyl", "molecule": "CC(C)(CC=O)C(=O)O", "product": "[CH3] + C[C](CC=O)C(=O)O", "bond_dissociation_enthalpy_kcal_per_mol": 80.9}
{"substituent": "methoxycarbonyl", "molecule": "COC(=O)CC(C)(C)C(=O)O", "product": "COC(=O)C[C](C)C(=O)O + [CH3]", "bond_dissociation_enthalpy_kcal_per_mol": 81.0}
{"substituent": "methoxy", "molecule": "COCC(C)(C)C(=O)O", "product": "COC[C](C)C(=O)O + [CH3]", "bond_dissociation_enthalpy_kcal_per_mol": 81.5}
{"substituent": "acetoxy", "molecule": "CC(=O)OCC(C)(C)C(=O)O", "product": "C[C](COC(C)=O)C(=O)O + [CH3]", "bond_dissociation_enthalpy_kcal_per_mol": 81.8}
{"substituent": "acetamido", "molecule": "CC(=O)NCC(C)(C)C(=O)O", "product": "C[C](CNC(C)=O)C(=O)O + [CH3]", "bond_dissociation_enthalpy_kcal_per_mol": 82.1}
{"substituent": "amino", "molecule": "CC(C)(CN)C(=O)O", "product": "[CH3] + C[C](CN)C(=O)O", "bond_dissociation_enthalpy_kcal_per_mol": 82.4}
{"substituent": "hydroxy", "molecule": "CC(C)(CO)C(=O)O", "product": "[CH3] + C[C](CO)C(=O)O", "bond_dissociation_enthalpy_kcal_per_mol": 82.4}
{"substituent": "cyano", "molecule": "CC(C)(CC#N)C(=O)O", "product": "[CH3] + C[C](CC#N)C(=O)O", "bond_dissociation_enthalpy_kcal_per_mol": 82.5}